Conformers, calculated (gas phase, atoms numbered as in the SMILES, hydrogens last, from a machine-learned potential, ±0.1 kcal/mol)

**Cc1ccc([C@@H]2COC(=O)[C@H]2C)cc1**

| conformer | shape | energy above the lowest (kcal/mol) |
| --- | --- | --- |
| 1 | C4-C5-C6-C7 -121° | 0.00 |
| 2 | C4-C5-C6-C7 104° | 0.82 |
| 3 | C4-C5-C6-C7 -143° | 1.68 |

**CC(C)[C@@H]1CN([N+](=O)[O-])CCO1**

| conformer | shape | energy above the lowest (kcal/mol) |
| --- | --- | --- |
| 1 | C1-C2-C4-C5 -57°; C5-N6-N7-O8 -159° | 0.00 |
| 2 | C1-C2-C4-C5 61°; C5-N6-N7-O8 -158° | 0.61 |
| 3 | C1-C2-C4-C5 176°; C5-N6-N7-O8 -27° | 2.27 |
| 4 | C1-C2-C4-C5 174°; C5-N6-N7-O8 27° | 2.72 |
| 5 | C1-C2-C4-C5 44°; C5-N6-N7-O8 -25° | 5.65 |

**c1ccc(Cc2cc(C3CC3)n[nH]2)cc1**

| conformer | shape | energy above the lowest (kcal/mol) |
| --- | --- | --- |
| 1 | C3-C4-C5-C6 103°; C4-C5-C6-C7 152°; C7-C8-C9-C10 155° | 0.00 |
| 2 | C3-C4-C5-C6 108°; C4-C5-C6-C7 148°; C7-C8-C9-C10 139° | 0.01 |
| 3 | C3-C4-C5-C6 102°; C4-C5-C6-C7 157°; C7-C8-C9-C10 35° | 0.27 |
| 4 | C3-C4-C5-C6 73°; C4-C5-C6-C7 46°; C7-C8-C9-C10 151° | 1.18 |
| 5 | C3-C4-C5-C6 71°; C4-C5-C6-C7 -158°; C7-C8-C9-C10 102° | 1.67 |

**C=C(C)[C@@H]1C[C@@H]1/C=C/C(C)=O**

| conformer | shape | energy above the lowest (kcal/mol) |
| --- | --- | --- |
| 1 | C1-C2-C4-C5 -26°; C5-C6-C7-C8 145°; C7-C8-C9-C10 0° | 0.00 |
| 2 | C1-C2-C4-C5 -26°; C5-C6-C7-C8 -5°; C7-C8-C9-C10 0° | 1.75 |
| 3 | C1-C2-C4-C5 116°; C5-C6-C7-C8 146°; C7-C8-C9-C10 0° | 1.91 |
| 4 | C1-C2-C4-C5 -177°; C5-C6-C7-C8 23°; C7-C8-C9-C10 -1° | 3.47 |
| 5 | C1-C2-C4-C5 -168°; C5-C6-C7-C8 26°; C7-C8-C9-C10 -179° | 4.34 |

**COC(=O)[C@@H]1[C@@H]([Si](C)(C)C)[C@@H](CCO)CCC[C@@H]1S(N)(=O)=O**

| conformer | shape | energy above the lowest (kcal/mol) |
| --- | --- | --- |
| 1 | C1-O2-C3-O4 -8°; O2-C3-C5-C6 61°; C5-C6-Si7-C8 -180°; C6-C11-C12-C13 -57°; C11-C12-C13-O14 86°; hydrogen bond N20-H···O4 2.28 Å | 0.00 |
| 2 | C1-O2-C3-O4 -5°; O2-C3-C5-C6 58°; C5-C6-Si7-C8 42°; C6-C11-C12-C13 -158°; C11-C12-C13-O14 65° | 0.03 |
| 3 | C1-O2-C3-O4 6°; O2-C3-C5-C6 -120°; C5-C6-Si7-C8 -76°; C6-C11-C12-C13 -145°; C11-C12-C13-O14 -61° | 0.26 |
| 4 | C1-O2-C3-O4 7°; O2-C3-C5-C6 -126°; C5-C6-Si7-C8 -46°; C6-C11-C12-C13 -167°; C11-C12-C13-O14 175° | 0.70 |
| 5 | C1-O2-C3-O4 5°; O2-C3-C5-C6 176°; C5-C6-Si7-C8 -180°; C6-C11-C12-C13 -180°; C11-C12-C13-O14 55° | 1.00 |

**COC(=O)[C@@H]1[C@@H]([Si](C)(C)C)[C@H](CCO)CCC[C@H]1S(N)(=O)=O**

| conformer | shape | energy above the lowest (kcal/mol) |
| --- | --- | --- |
| 1 | C1-O2-C3-O4 0°; O2-C3-C5-C6 151°; C5-C6-Si7-C8 -161°; C6-C11-C12-C13 -67°; C11-C12-C13-O14 83°; hydrogen bond O14-H···O4 1.88 Å | 0.00 |
| 2 | C1-O2-C3-O4 0°; O2-C3-C5-C6 -66°; C5-C6-Si7-C8 -43°; C6-C11-C12-C13 -71°; C11-C12-C13-O14 179° | 0.33 |
| 3 | C1-O2-C3-O4 0°; O2-C3-C5-C6 -59°; C5-C6-Si7-C8 -160°; C6-C11-C12-C13 160°; C11-C12-C13-O14 180° | 0.70 |
| 4 | C1-O2-C3-O4 1°; O2-C3-C5-C6 -73°; C5-C6-Si7-C8 -47°; C6-C11-C12-C13 152°; C11-C12-C13-O14 66° | 2.94 |